# Bond dissociation enthalpy by substituent, calculated (gas phase, 298.15 K, ±2 kJ/mol)

| substituent | molecule | product | bond dissociation enthalpy (kJ/mol) |
| --- | --- | --- | --- |
| methyl | CCNC(=O)NC[N+](=O)[O-] | CCNC(=O)[N]C[N+](=O)[O-] + [H] | 446.3 |
| ethynyl | C#CCNC(=O)NC[N+](=O)[O-] | C#CCNC(=O)[N]C[N+](=O)[O-] + [H] | 448.6 |
| benzyl | O=C(NCCc1ccccc1)NC[N+](=O)[O-] | O=C([N]C[N+](=O)[O-])NCCc1ccccc1 + [H] | 450.0 |
| chloro | O=C(NCCl)NC[N+](=O)[O-] | O=C([N]C[N+](=O)[O-])NCCl + [H] | 452.3 |
| dimethylamino | CN(C)CNC(=O)NC[N+](=O)[O-] | CN(C)CNC(=O)[N]C[N+](=O)[O-] + [H] | 458.8 |

| substituent | molecule | product | bond dissociation enthalpy (kJ/mol) |
| --- | --- | --- | --- |
| aminomethyl | NCc1cccnc1C=O | NCc1c[c]cnc1C=O + [H] | 473.7 |
| 4-chlorophenyl | O=Cc1ncccc1-c1ccc(Cl)cc1 | O=Cc1nc[c]cc1-c1ccc(Cl)cc1 + [H] | 474.4 |
| mercapto | O=Cc1ncccc1S | O=Cc1nc[c]cc1S + [H] | 474.5 |
| formyl | O=Cc1cccnc1C=O | O=Cc1c[c]cnc1C=O + [H] | 475.6 |
| trifluoromethoxy | O=Cc1ncccc1OC(F)(F)F | O=Cc1nc[c]cc1OC(F)(F)F + [H] | 475.7 |

| substituent | molecule | product | bond dissociation enthalpy (kJ/mol) |
| --- | --- | --- | --- |
| dimethylamino | CN(C)c1ccc(N)s1 | CN(C)c1c[c]c(N)s1 + [H] | 480.7 |
| amino | Nc1ccc(N)s1 | Nc1[c]cc(N)s1 + [H] | 482.9 |
| fluoro | Nc1ccc(F)s1 | Nc1[c]cc(F)s1 + [H] | 484.7 |
| 2-oxopropyl | CC(=O)Cc1ccc(N)s1 | CC(=O)Cc1c[c]c(N)s1 + [H] | 485.5 |
| vinyl | C=Cc1ccc(N)s1 | C=Cc1c[c]c(N)s1 + [H] | 486.0 |